Conformers (calculated, gas phase, atoms numbered as in the SMILES, hydrogens last, machine-learned potential, ±0.4 kJ/mol):

OCC[C@@H]1N[C@@H]2CCCS[C@H]12:

conformer: shape, energy above the lowest (kJ/mol)
- 1: H12-O1-C2-C3 -40°; O1-C2-C3-C4 72°; C2-C3-C4-N5 -58°; hydrogen bond O1-H···N5 1.98 Å, 0.00
- 2: H12-O1-C2-C3 48°; O1-C2-C3-C4 -68°; C2-C3-C4-N5 37°; hydrogen bond O1-H···N5 1.97 Å, 1.11
- 3: H12-O1-C2-C3 57°; O1-C2-C3-C4 -68°; C2-C3-C4-N5 32°; hydrogen bond O1-H···N5 1.99 Å, 2.62
- 4: H12-O1-C2-C3 -177°; O1-C2-C3-C4 70°; C2-C3-C4-N5 -69°; hydrogen bond N5-H···O1 2.25 Å, 3.46
- 5: H12-O1-C2-C3 171°; O1-C2-C3-C4 -66°; C2-C3-C4-N5 -67°, 5.48

OCC[C@@H]1N[C@H]2CCCS[C@H]12:

- 1: H12-O1-C2-C3 -44°; O1-C2-C3-C4 71°; C2-C3-C4-N5 -61°; N5 on C6 equatorial; C4 on C11 equatorial; hydrogen bond O1-H···N5 1.97 Å, 0.00
- 2: H12-O1-C2-C3 39°; O1-C2-C3-C4 -67°; C2-C3-C4-N5 42°; N5 on C6 equatorial; C4 on C11 equatorial; hydrogen bond O1-H···N5 1.96 Å, 7.99
- 3: H12-O1-C2-C3 -45°; O1-C2-C3-C4 71°; C2-C3-C4-N5 -60°; hydrogen bond O1-H···N5 1.97 Å, 11.83
- 4: H12-O1-C2-C3 75°; O1-C2-C3-C4 -45°; C2-C3-C4-N5 -38°; N5 on C6 equatorial; C4 on C11 equatorial; hydrogen bond O1-H···N5 2.27 Å, 14.16
- 5: H12-O1-C2-C3 -174°; O1-C2-C3-C4 -178°; C2-C3-C4-N5 -69°; N5 on C6 equatorial; C4 on C11 equatorial, 17.42

C[C@@H](CN(C)C)[C@@H]1CC[C@@H](C=O)C1:

- 1: C1-C2-C3-N4 -52°; C2-C3-N4-C5 173°; C1-C2-C7-C8 177°; C9-C10-C11-O12 4°, 0.00
- 2: C1-C2-C3-N4 -55°; C2-C3-N4-C5 -68°; C1-C2-C7-C8 176°; C9-C10-C11-O12 1°, 0.04
- 3: C1-C2-C3-N4 -55°; C2-C3-N4-C5 -68°; C1-C2-C7-C8 176°; C9-C10-C11-O12 122°, 1.25
- 4: C1-C2-C3-N4 -177°; C2-C3-N4-C5 -170°; C1-C2-C7-C8 166°; C9-C10-C11-O12 122°, 4.31
- 5: C1-C2-C3-N4 178°; C2-C3-N4-C5 68°; C1-C2-C7-C8 57°; C9-C10-C11-O12 125°, 4.64

C[C@@H](CN(C)C)[C@H]1CC[C@@H](C=O)C1:

- 1: C1-C2-C3-N4 -55°; C2-C3-N4-C5 172°; C1-C2-C7-C8 56°; C9-C10-C11-O12 113°, 0.00
- 2: C1-C2-C3-N4 176°; C2-C3-N4-C5 -173°; C1-C2-C7-C8 -57°; C9-C10-C11-O12 116°, 1.49
- 3: C1-C2-C3-N4 -55°; C2-C3-N4-C5 172°; C1-C2-C7-C8 57°; C9-C10-C11-O12 -4°, 1.65
- 4: C1-C2-C3-N4 176°; C2-C3-N4-C5 -171°; C1-C2-C7-C8 -68°; C9-C10-C11-O12 -127°, 3.97
- 5: C1-C2-C3-N4 -170°; C2-C3-N4-C5 71°; C1-C2-C7-C8 53°; C9-C10-C11-O12 -3°, 5.20

C[C@@H](CN(C)C)[C@H]1CC[C@H](C=O)C1:

- 1: C1-C2-C3-N4 -54°; C2-C3-N4-C5 -67°; C1-C2-C7-C8 59°; C9-C10-C11-O12 -121°, 0.00
- 2: C1-C2-C3-N4 -176°; C2-C3-N4-C5 -169°; C1-C2-C7-C8 48°; C9-C10-C11-O12 -1°, 1.58
- 3: C1-C2-C3-N4 176°; C2-C3-N4-C5 -172°; C1-C2-C7-C8 -65°; C9-C10-C11-O12 1°, 2.16
- 4: C1-C2-C3-N4 176°; C2-C3-N4-C5 -172°; C1-C2-C7-C8 -58°; C9-C10-C11-O12 117°, 3.25
- 5: C1-C2-C3-N4 -54°; C2-C3-N4-C5 171°; C1-C2-C7-C8 -54°; C9-C10-C11-O12 -121°, 4.69

O/N=C/OCCc1ccncn1:

- 1: H13-O1-N2-C3 179°; N2-C3-O4-C5 1°; C3-O4-C5-C6 179°; O4-C5-C6-C7 -65°; C5-C6-C7-C8 112°, 0.00
- 2: H13-O1-N2-C3 -180°; N2-C3-O4-C5 0°; C3-O4-C5-C6 -77°; O4-C5-C6-C7 -58°; C5-C6-C7-C8 111°, 1.19
- 3: H13-O1-N2-C3 180°; N2-C3-O4-C5 -1°; C3-O4-C5-C6 178°; O4-C5-C6-C7 178°; C5-C6-C7-C8 104°, 3.08
- 4: H13-O1-N2-C3 180°; N2-C3-O4-C5 0°; C3-O4-C5-C6 -180°; O4-C5-C6-C7 177°; C5-C6-C7-C8 -166°, 5.10